# Tautomeric equilibria, computed (gas phase, 298.15 K, from a machine-learned potential, ±3 kJ/mol)

tautomer A: tautomer B, ΔH (A to B) (kJ/mol), ΔG (A to B) (kJ/mol)
COC(O)=CCCCS: COC(=O)CCCCS, -100.7, -104.7
CC(C)=C1N=CC(Cc2ccccc2)=CN1: CC(C)c1ncc(Cc2ccccc2)cn1, -95.0, -91.0
COC(=O)C1=COC(=Cc2ccccc2)N1: COC(=O)c1coc(Cc2ccccc2)n1, -73.3, -72.8
CC(O)=C(CO)COc1ccccc1: CC(=O)C(CO)COc1ccccc1, -37.1, -35.9
C=C(O)C(CO)COc1ccccc1: CC(=O)C(CO)COc1ccccc1, -45.0, -48.8
C=C(O)CCCCN(C)C: CC(=O)CCCCN(C)C, -55.3, -54.8
CC(O)=CCCCN(C)C: CC(=O)CCCCN(C)C, -51.8, -48.8
OC(=CCC#COC(F)(F)F)Nc1ccccc1: O=C(CCC#COC(F)(F)F)Nc1ccccc1, -103.5, -101.4
OC(CCC#COC(F)(F)F)=Nc1ccccc1: O=C(CCC#COC(F)(F)F)Nc1ccccc1, -44.8, -44.7
C#Cc1cc(C(=O)O)n[nH]1: C#Cc1cc(C(=O)O)[nH]n1, -3.3, -3.6
C#CC1=CC(=C(O)O)N=N1: C#Cc1cc(C(=O)O)[nH]n1, -129.6, -130.6
C#CC1=CC(C(=O)O)N=N1: C#Cc1cc(C(=O)O)[nH]n1, -136.7, -135.5
OC1=CCC(C2CC2)CC1Cc1ccccc1: O=C1CCC(C2CC2)CC1Cc1ccccc1, -41.9, -42.9
OC1=C(Cc2ccccc2)CC(C2CC2)CC1: O=C1CCC(C2CC2)CC1Cc1ccccc1, -38.6, -39.1